Proton affinities, calculated (gas phase, 298.15 K, machine-learned potential, ±0.6 kcal/mol):

Cc1ccc(C(C=O)C=CN)cc1

ion formed: atom; proton affinity (kcal/mol)
- Cc1ccc(C(C=O)C=C[NH3+])cc1: N; 218.5

CC(=O)OCOC(=O)CC(N)=O

- CC(=O)OCOC(=O)CC(N)=[OH+]: O; 216.2